Computed enthalpies of homolysis (gas phase, 298.15 K, ±2 kJ/mol)

COc1cccc(C(=O)OCC(N)=O)c1

| bond | radicals formed | enthalpy of homolysis (kJ/mol) |
| --- | --- | --- |
| C-O | [CH3] + NC(=O)COC(=O)c1cccc([O])c1 | 279.9 |
| C-O | C[O] + NC(=O)COC(=O)c1c[c]ccc1 | 429.5 |
| C-C | COc1c[c]ccc1 + NC(=O)CO[C]=O | 452.7 |
| C-O | COc1cccc([C]=O)c1 + NC(=O)C[O] | 409.8 |
| C-O | COc1cccc(C([O])=O)c1 + [CH2]C(N)=O | 353.5 |
| C-C | [CH2]OC(=O)c1cccc(OC)c1 + N[C]=O | 356.6 |
| C-N | COc1cccc(C(=O)OC[C]=O)c1 + [NH2] | 417.5 |
| C-H | [CH2]Oc1cccc(C(=O)OCC(N)=O)c1 + [H] | 411.1 |
| C-H | COc1[c]ccc(C(=O)OCC(N)=O)c1 + [H] | 474.3 |
| C-H | COc1c[c]cc(C(=O)OCC(N)=O)c1 + [H] | 473.3 |
| C-H | COc1cc[c]c(C(=O)OCC(N)=O)c1 + [H] | 475.5 |
| C-H | COc1cccc(C(=O)O[CH]C(N)=O)c1 + [H] | 386.6 |
| N-H | COc1cccc(C(=O)OCC([NH])=O)c1 + [H] | 475.6 |
| C-H | COc1[c]c(C(=O)OCC(N)=O)ccc1 + [H] | 474.1 |

c1cc(C2CCC(C3CCC3)CC2)ccn1

| bond | radicals formed | enthalpy of homolysis (kJ/mol) |
| --- | --- | --- |
| C-C | [c]1ccncc1 + [CH]1CCC(C2CCC2)CC1 | 428.1 |
| C-C | [CH]1CCC(c2ccncc2)CC1 + [CH]1CCC1 | 378.8 |
| C-H | [c]1cc(C2CCC(C3CCC3)CC2)ccn1 + [H] | 447.8 |
| C-H | [c]1cnccc1C1CCC(C2CCC2)CC1 + [H] | 470.3 |
| C-H | c1cc([C]2CCC(C3CCC3)CC2)ccn1 + [H] | 369.4 |
| C-H | [CH]1CC(C2CCC2)CCC1c1ccncc1 + [H] | 413.9 |
| C-H | [CH]1CC(c2ccncc2)CCC1C1CCC1 + [H] | 415.4 |
| C-H | c1cc(C2CC[C](C3CCC3)CC2)ccn1 + [H] | 408.2 |
| C-H | c1cc(C2CCC([C]3CCC3)CC2)ccn1 + [H] | 413.4 |
| C-H | [CH]1CCC1C1CCC(c2ccncc2)CC1 + [H] | 419.9 |
| C-H | [CH]1CC(C2CCC(c3ccncc3)CC2)C1 + [H] | 418.4 |

CS(=O)(=O)c1ccc(Br)cn1

| bond | radicals formed | enthalpy of homolysis (kJ/mol) |
| --- | --- | --- |
| C-S | [CH3] + O=[S](=O)c1ccc(Br)cn1 | 306.9 |
| C-S | C[S](=O)=O + Brc1cc[c]nc1 | 320.5 |
| C-Br | CS(=O)(=O)c1cc[c]cn1 + [Br] | 341.9 |
| C-H | [CH2]S(=O)(=O)c1ccc(Br)cn1 + [H] | 438.5 |
| C-H | CS(=O)(=O)c1[c]cc(Br)cn1 + [H] | 484.7 |
| C-H | CS(=O)(=O)c1c[c]c(Br)cn1 + [H] | 476.6 |
| C-H | CS(=O)(=O)c1ccc(Br)[c]n1 + [H] | 459.6 |

NCc1ncccc1Br

| bond | radicals formed | enthalpy of homolysis (kJ/mol) |
| --- | --- | --- |
| C-N | [NH2] + [CH2]c1ncccc1Br | 313.5 |
| C-C | [CH2]N + Brc1[c]nccc1 | 391.8 |
| C-Br | NCc1[c]cccn1 + [Br] | 342.2 |
| N-H | [NH]Cc1ncccc1Br + [H] | 417.9 |
| C-H | N[CH]c1ncccc1Br + [H] | 316.4 |
| C-H | NCc1n[c]ccc1Br + [H] | 451.2 |
| C-H | NCc1nc[c]cc1Br + [H] | 475.0 |
| C-H | NCc1ncc[c]c1Br + [H] | 473.8 |